# Electron affinities of radicals (computed, gas phase, 298.15 K, from a machine-learned potential, ±0.4 kcal/mol)

radical	anion	electron affinity (kcal/mol)
CC(C)(C)[NH]	CC(C)(C)[NH-]	19.3